Electron affinities of radicals (calculated, isolated molecules, 298.15 K, machine-learned potential, ±1.9 kJ/mol)

radical,anion,electron affinity (kJ/mol)
C=NC(=O)[CH]C(=O)O,C=NC(=O)[CH-]C(=O)O,331
C=NC(=O)CC([O])=O,C=NC(=O)CC(=O)[O-],387
C=NC(=O)[CH]C(F)F,C=NC(=O)[CH-]C(F)F,274
C=NC(=O)[CH]C1CCC1,C=NC(=O)[CH-]C1CCC1,200
C=NC(=O)[CH]C1CO1,C=NC(=O)[CH-]C1CO1,226
C=NC(=O)[CH]C=O,C=NC(=O)[CH-]C=O,296
C=NC(=O)[CH]CC,C=NC(=O)[CH-]CC,193
C=NC(=O)[CH]CC#N,C=NC(=O)[CH-]CC#N,255